## Calculated bond strengths (gas phase, 298.15 K, some bonds left out, ±2 kJ/mol)

### CC(=O)ON=CC1CCC1

bond,radicals formed,bond dissociation enthalpy (kJ/mol)
C-C,[CH3] + O=[C]ON=CC1CCC1,385
C-O,C[C]=O + [O]N=CC1CCC1,305
N-O,CC([O])=O + [N]=CC1CCC1,212
C-C,[CH]=NOC(C)=O + [CH]1CCC1,412
C-H,[CH2]C(=O)ON=CC1CCC1 + [H],413
C-H,CC(=O)ON=C[C]1CCC1 + [H],358
C-H,CC(=O)ON=CC1[CH]CC1 + [H],424
C-H,CC(=O)ON=CC1C[CH]C1 + [H],420

### FC(F)(F)OCO[SiH2]c1ccc(C(F)(F)F)cc1

bond,radicals formed,bond dissociation enthalpy (kJ/mol)
C-F,[F] + F[C](F)OCO[SiH2]c1ccc(C(F)(F)F)cc1,543
C-O,F[C](F)F + [O]CO[SiH2]c1ccc(C(F)(F)F)cc1,420
C-O,[O]C(F)(F)F + [CH2]O[SiH2]c1ccc(C(F)(F)F)cc1,419
C-O,[CH2]OC(F)(F)F + [O][SiH2]c1ccc(C(F)(F)F)cc1,423
O-Si,[O]COC(F)(F)F + FC(F)(F)c1ccc([SiH2])cc1,474
C-Si,FC(F)(F)OCO[SiH2] + FC(F)(F)c1cc[c]cc1,430
C-C,FC(F)(F)OCO[SiH2]c1cc[c]cc1 + F[C](F)F,459
C-F,F[C](F)c1ccc([SiH2]OCOC(F)(F)F)cc1 + [F],500
C-H,FC(F)(F)O[CH]O[SiH2]c1ccc(C(F)(F)F)cc1 + [H],412
Si-H,FC(F)(F)OCO[SiH]c1ccc(C(F)(F)F)cc1 + [H],392
C-H,FC(F)(F)OCO[SiH2]c1[c]cc(C(F)(F)F)cc1 + [H],469
C-H,FC(F)(F)OCO[SiH2]c1c[c]c(C(F)(F)F)cc1 + [H],477

### CS(=O)(=O)CCC#N

bond,radicals formed,bond dissociation enthalpy (kJ/mol)
C-S,[CH3] + N#CCC[S](=O)=O,308
C-S,C[S](=O)=O + [CH2]CC#N,299
C-C,[CH2]S(C)(=O)=O + [CH2]C#N,354
C-C,[CH2]CS(C)(=O)=O + [C]#N,495
C-H,[CH2]S(=O)(=O)CCC#N + [H],439
C-H,CS(=O)(=O)[CH]CC#N + [H],428
C-H,CS(=O)(=O)C[CH]C#N + [H],387

### CCC(Br)c1ccccc1

bond,radicals formed,bond dissociation enthalpy (kJ/mol)
C-C,[CH3] + [CH2]C(Br)c1ccccc1,369
C-C,[CH2]C + Br[CH]c1ccccc1,326
C-Br,CC[CH]c1ccccc1 + [Br],249
C-C,CC[CH]Br + [c]1ccccc1,425
C-H,[CH2]CC(Br)c1ccccc1 + [H],426
C-H,C[CH]C(Br)c1ccccc1 + [H],400
C-H,CC[C](Br)c1ccccc1 + [H],368
C-H,CCC(Br)c1[c]cccc1 + [H],472
C-H,CCC(Br)c1c[c]ccc1 + [H],472
C-H,CCC(Br)c1cc[c]cc1 + [H],473

### CCCS(=O)(=O)NCCl

bond,radicals formed,bond dissociation enthalpy (kJ/mol)
C-C,[CH3] + [CH2]CS(=O)(=O)NCCl,374
C-C,[CH2]C + [CH2]S(=O)(=O)NCCl,387
C-S,[CH2]CC + O=[S](=O)NCCl,321
N-S,CCC[S](=O)=O + [NH]CCl,314
C-N,CCCS([NH])(=O)=O + [CH2]Cl,370
C-Cl,[CH2]NS(=O)(=O)CCC + [Cl],340
C-H,[CH2]CCS(=O)(=O)NCCl + [H],427
C-H,C[CH]CS(=O)(=O)NCCl + [H],408
C-H,CC[CH]S(=O)(=O)NCCl + [H],419
N-H,CCCS(=O)(=O)[N]CCl + [H],438
C-H,CCCS(=O)(=O)N[CH]Cl + [H],405

### NC1C=C1c1ccc(C(F)(F)F)cc1

bond,radicals formed,bond dissociation enthalpy (kJ/mol)
C-N,[NH2] + FC(F)(F)c1ccc(C2=C[CH]2)cc1,367
C-C,NC1[C]=C1 + FC(F)(F)c1cc[c]cc1,466
C-C,NC1C=C1c1cc[c]cc1 + F[C](F)F,462
C-F,NC1C=C1c1ccc([C](F)F)cc1 + [F],490
N-H,[NH]C1C=C1c1ccc(C(F)(F)F)cc1 + [H],400
C-H,N[C]1C=C1c1ccc(C(F)(F)F)cc1 + [H],403
C-H,NC1[C]=C1c1ccc(C(F)(F)F)cc1 + [H],430
C-H,NC1C=C1c1[c]cc(C(F)(F)F)cc1 + [H],480
C-H,NC1C=C1c1c[c]c(C(F)(F)F)cc1 + [H],478

### C=CCNC(=O)NCC

bond,radicals formed,bond dissociation enthalpy (kJ/mol)
C-C,[CH]=C + [CH2]NC(=O)NCC,392
C-N,[CH2]C=C + CCNC([NH])=O,315
C-N,C=CC[NH] + CCN[C]=O,393
C-N,C=CCN[C]=O + CC[NH],392
C-N,C=CCNC([NH])=O + [CH2]C,377
C-C,[CH2]NC(=O)NCC=C + [CH3],353
C-H,[CH]=CCNC(=O)NCC + [H],467
C-H,C=[C]CNC(=O)NCC + [H],457
C-H,C=C[CH]NC(=O)NCC + [H],332
N-H,C=CC[N]C(=O)NCC + [H],427
N-H,C=CCNC(=O)[N]CC + [H],424
C-H,C=CCNC(=O)N[CH]C + [H],392
C-H,[CH2]CNC(=O)NCC=C + [H],428

### CC#CC1C=CCCC1N

bond,radicals formed,bond dissociation enthalpy (kJ/mol)
C-C,[CH3] + [C]#CC1C=CCCC1N,523
C-C,[C]#CC + NC1[CH]C=CCC1,456
C-N,CC#CC1[CH]CCC=C1 + [NH2],372
C-H,[CH2]C#CC1C=CCCC1N + [H],380
C-H,CC#C[C]1C=CCCC1N + [H],321
C-H,CC#CC1[C]=CCCC1N + [H],462
C-H,CC#CC1C=[C]CCC1N + [H],458
C-H,CC#CC1C=C[CH]CC1N + [H],351
C-H,CC#CC1C=CC[CH]C1N + [H],417
C-H,CC#CC1C=CCC[C]1N + [H],386
N-H,CC#CC1C=CCCC1[NH] + [H],421